# Isomers, calculated (gas phase, 298.15 K, ±0.016 eV)

## C17H25ClN2O3

isomer: enthalpy above the lowest of these (eV)
CCO[C@@H]1C[C@@H]([C@@H](C[N+](=O)[O-])c2cc(C)c(N)cc2C)C[C@@H]1Cl: 0.110
CCO[C@@H]1C[C@H]([C@@H](C[N+](=O)[O-])c2cc(C)c(N)cc2C)C[C@@H]1Cl: 0.035
CCO[C@@H]1C[C@H]([C@@H](C[N+](=O)[O-])c2cc(C)c(N)cc2C)C[C@H]1Cl: 0.035
CCO[C@@H]1C[C@@H]([C@H](C[N+](=O)[O-])c2cc(C)c(N)cc2C)C[C@H]1Cl: 0.000

## C9H9FO3

O=C(OCc1ccccc1)[C@@H](O)F: 0.368
O=C(O)C[C@@H](F)Oc1ccccc1: 0.080
O=C(O)[C@@H](O)Cc1ccc(F)cc1: 0.000

## C5H6BrNO

Br/C=C/C=N/[C@@H]1CO1: 1.407
C#CCC(=N)OCBr: 1.201
CC(=O)NCC#CBr: 0.825
CCc1cc(Br)no1: 0.576
NC(=O)CC=C=CBr: 0.309
C=C[C@@H]1C(=O)N[C@H]1Br: 0.000